# Heats of reaction, calculated (gas phase, 298.15 K, ±0.04 eV)

reaction,type,heat of reaction (eV)
COC(=O)COc1cccc(SC)c1 + chlorine (ClCl) ⇌ CSc1cccc(OCC(=O)OCCl)c1 + hydrogen chloride (Cl),chlorination of a saturated carbon,-1.196
COC(=O)COc1cccc(SC)c1 + water (O) ⇌ methanol (CO) + CSc1cccc(OCC(=O)O)c1,hydrolysis of the C(=O)-O bond,0.242
COC(=O)COc1cccc([N+](=O)[O-])c1 + chlorine (ClCl) ⇌ COC(=O)COc1cc(Cl)cc([N+](=O)[O-])c1 + hydrogen chloride (Cl),chlorination of the aromatic ring,-1.208
COC(=O)COc1cccc([N+](=O)[O-])c1 + water (O) ⇌ methanol (CO) + O=C(O)COc1cccc([N+](=O)[O-])c1,hydrolysis of the C(=O)-O bond,0.236
COC(=O)c1cccc(OCC(C)(C)C)c1 + nitric acid (O[N+](=O)[O-]) ⇌ COC(=O)c1cc(OCC(C)(C)C)cc([N+](=O)[O-])c1 + water (O),nitration of the aromatic ring with nitric acid,-1.288
COC(=O)c1cccc(OCC(C)(C)C)c1 + methane (C) ⇌ ethane (CC) + COC(=O)c1cccc(OCC(C)C)c1,exchange of groups with methane,0.236
COC(=O)c1cccc(OCC(C)=O)c1 + chlorine (ClCl) ⇌ COC(=O)c1ccc(Cl)c(OCC(C)=O)c1 + hydrogen chloride (Cl),chlorination of the aromatic ring,-1.202
COC(=O)c1cccc(OCC(C)=O)c1 + methylamine (CN) ⇌ CN=C(C)COc1cccc(C(=O)OC)c1 + water (O),imine formation with methylamine,-0.070
COC(=O)c1cccc(OCC(C)C)c1 + nitric acid (O[N+](=O)[O-]) ⇌ COC(=O)c1cc(OCC(C)C)cc([N+](=O)[O-])c1 + water (O),nitration of the aromatic ring with nitric acid,-1.288
COC(=O)c1cccc(OCC(C)C)c1 + chlorine (ClCl) ⇌ COC(=O)c1cccc(OCC(C)C)c1Cl + hydrogen chloride (Cl),chlorination of the aromatic ring,-0.952
COC(=O)c1cccc(OCC2CC2)c1 + hydrogen ([H][H]) ⇌ COC(=O)c1cccc(OCC(C)C)c1,opening of the three-membered ring with hydrogen,-1.661
COC(=O)c1cccc(OCC2CC2)c1 + nitric acid (O[N+](=O)[O-]) ⇌ COC(=O)c1cccc(OCC2CC2)c1[N+](=O)[O-] + water (O),nitration of the aromatic ring with nitric acid,-0.907